Calculated positions (Å), a relaxed molecule. Atoms in no particular order

atom x y z
C1 -0.634 0.074 -1.084
H2 -1.317 2.153 2.355
O3 -0.877 3.065 0.086
H4 0.303 0.624 -1.206
C5 -1.785 1.015 -0.751
H6 1.820 -1.166 1.611
C7 0.842 -1.852 -0.240
C8 1.952 -1.202 0.537
C9 -1.402 1.996 0.341
C10 3.033 -0.658 -0.021
H11 -2.659 0.434 -0.461
H12 0.638 -2.849 0.149
H13 -2.028 1.609 -1.628
H14 -0.814 -0.424 -2.041
C15 -0.417 -1.024 -0.071
H16 -1.880 0.622 1.773
O17 -1.181 -1.228 0.849
H18 3.184 -0.677 -1.092
H19 3.794 -0.186 0.581
N20 -1.688 1.595 1.607
H21 1.116 -1.919 -1.293

Bonds of each atom but hydrogen, with their lengths:
C1: H4 1.093, C5 1.524, H14 1.094, C15 1.510
O3: C9 1.218
C5: C1 1.524, C9 1.517, H11 1.089, H13 1.087
C7: C8 1.503, H12 1.089, C15 1.516, H21 1.090
C8: H6 1.083, C7 1.503, C10 1.333
C9: O3 1.218, C5 1.517, N20 1.358
C10: C8 1.333, H18 1.082, H19 1.079
C15: C1 1.510, C7 1.516, O17 1.213
O17: C15 1.213
N20: H2 1.004, C9 1.358, H16 1.006

Double bonds: O3=C9, C8=C10, C15=O17

SMILES: C=CCC(=O)CCC(N)=O

Atoms in the order of the SMILES: C10, C8, C7, C15, O17, C1, C5, C9, N20, O3